Enthalpies of isomers of C13H14F4N2O3 (computed, isolated molecules, 298.15 K, ±0.3 kcal/mol)

isomer,ΔH relative to the lowest isomer listed (kcal/mol)
O=C(Nc1cccc(F)n1)[C@@H]1CCCOC[C@H]1OC(F)(F)F,0.0
O=C(Nc1cccc(F)n1)[C@@H]1CCCOC[C@@H]1OC(F)(F)F,0.9